# Computed geometry (gas phase, Å, at the energy minimum)

47
C19H23N3O2
C -0.909 -0.776 -1.884
H -1.145 1.514 3.110
N -1.199 2.756 1.477
O -2.056 -0.645 -2.277
C 6.178 -2.329 -1.054
C -0.412 1.889 0.611
H -4.182 4.069 3.580
H -5.135 1.870 3.084
C -1.244 0.805 -0.068
H 5.480 -4.319 -1.387
O -2.613 2.841 3.368
H -3.436 4.153 1.988
C 1.606 -3.419 -2.226
H -5.579 2.976 1.785
C -2.015 0.003 0.979
H -1.943 1.269 -0.762
C -4.741 2.453 2.249
H -1.287 -0.565 1.568
C 4.553 -0.556 -1.288
H 0.457 -0.395 -0.429
C 5.226 -3.268 -1.358
H 0.839 -4.146 -2.457
N -0.373 -0.034 -0.872
C 5.837 -0.958 -1.021
H -2.664 -0.716 0.478
H 3.144 -4.871 -2.009
H -4.727 0.739 0.915
C -4.051 1.525 1.256
N -0.073 -1.704 -2.482
H -3.764 2.092 0.366
H 0.093 2.498 -0.138
H -3.174 0.299 2.759
C 2.222 -1.107 -1.897
C 2.888 -3.820 -1.971
C 3.549 -1.505 -1.601
H -0.584 -2.325 -3.087
H 1.985 -0.053 -1.924
C -2.824 0.900 1.915
C 3.895 -2.879 -1.640
H -1.860 3.271 0.908
C -3.747 3.467 2.786
H 6.594 -0.225 -0.783
H 4.291 0.494 -1.264
H 0.364 1.417 1.225
C -1.913 1.989 2.494
H 7.193 -2.633 -0.841
C 1.255 -2.044 -2.183
SMILES: O=C(Nc1ccc2ccccc2c1)N[C@@H]1CN[C@H]2OCCC[C@H]2C1